## Computed dissociation curves (gas phase, molecules kept rigid in the shapes that they have in contact, zero with the same shapes far apart, from a machine-learned potential, ±0.4 kJ/mol)

### OC=O and C[N+](=O)[O-] (nitromethane), H···O

distance (Å): interaction energy (kJ/mol)
1.49: -12.9
1.69: -34.0
1.89: -38.6
2.09: -36.2
2.29: -31.4
2.59: -24.0
2.89: -17.9
3.39: -11.0
3.89: -7.0
4.89: -3.2
5.89: -1.7
7.89: -0.7

### N=C(O)CN and O=c1cc[nH]c(=O)[nH]1 (uracil), N···H

1.58: -25.8
1.78: -45.3
1.98: -49.6
2.18: -47.1
2.38: -42.0
2.68: -33.4
2.98: -26.0
3.48: -17.1
3.98: -11.5
4.98: -5.8
5.98: -3.2
7.98: -1.3

### CC(C)(O)O and c1ccncc1 (pyridine), H···N

1.50: -13.8
1.70: -35.6
1.90: -40.3
2.10: -37.8
2.30: -32.7
2.60: -24.6
2.90: -17.9
3.40: -10.5
3.90: -6.3
4.90: -2.6
5.90: -1.1
7.90: -0.4

### CO (methanol) and c1cnc[nH]1, H···N

1.52: -12.1
1.72: -29.8
1.92: -33.6
2.12: -31.6
2.32: -27.6
2.62: -21.1
2.92: -15.8
3.42: -9.9
3.92: -6.4
4.92: -3.1
5.92: -1.6
7.92: -0.7

### CC/C=C/OC and F (hydrogen fluoride), O···H

1.29: -1.3
1.49: -31.0
1.69: -36.9
1.89: -34.1
2.09: -28.7
2.39: -20.8
2.69: -14.8
3.19: -8.5
3.69: -5.2
4.69: -2.3
5.69: -1.2
7.69: -0.5

### CC[SiH2]C and CNC(C)=O (N-methylacetamide), Si···O

3.01: -12.9
3.21: -19.6
3.41: -21.2
3.61: -20.2
3.81: -18.1
4.11: -14.4
4.41: -11.1
4.91: -7.0
5.41: -4.5
6.41: -2.1
7.41: -1.1
9.41: -0.4